Conformers (calculated, gas phase, atoms numbered as in the SMILES, hydrogens last, ±0.4 kJ/mol)

**CO[C@H](C=O)[P@](C)N1CC[C@@H]1OC[C@H](C)c1cnnc(NO)c1**

conformer	shape	ΔE (kJ/mol)
1	C1-O2-C3-C4 -79°; O2-C3-C4-O5 164°; O2-C3-P6-C7 -72°; C3-P6-N8-C9 -98°; C10-C11-O12-C13 -52°; hydrogen bond O22-H···N19 1.89 Å	0.00
2	C1-O2-C3-C4 66°; O2-C3-C4-O5 -160°; O2-C3-P6-C7 -164°; C3-P6-N8-C9 87°; C10-C11-O12-C13 105°; hydrogen bond N21-H···O2 2.07 Å; hydrogen bond O22-H···N19 1.89 Å	5.42
3	C1-O2-C3-C4 -70°; O2-C3-C4-O5 -9°; O2-C3-P6-C7 -65°; C3-P6-N8-C9 76°; C10-C11-O12-C13 -51°; hydrogen bond O22-H···N19 1.89 Å	7.03
4	C1-O2-C3-C4 -67°; O2-C3-C4-O5 -12°; O2-C3-P6-C7 45°; C3-P6-N8-C9 -75°; C10-C11-O12-C13 -170°; hydrogen bond O22-H···N19 1.89 Å	14.23

**C=CO[C@H](/C=C\OC)[N+](=O)[O-]**

conformer	shape	ΔE (kJ/mol)
1	C1-C2-O3-C4 -3°; C2-O3-C4-C5 -172°; O3-C4-C5-C6 136°; C5-C6-O7-C8 177°; O3-C4-N9-O10 -146°	0.00
2	C1-C2-O3-C4 -168°; C2-O3-C4-C5 -171°; O3-C4-C5-C6 134°; C5-C6-O7-C8 178°; O3-C4-N9-O10 28°	7.59
3	C1-C2-O3-C4 -4°; C2-O3-C4-C5 -172°; O3-C4-C5-C6 143°; C5-C6-O7-C8 -2°; O3-C4-N9-O10 -149°	9.43
4	C1-C2-O3-C4 2°; C2-O3-C4-C5 -83°; O3-C4-C5-C6 126°; C5-C6-O7-C8 -179°; O3-C4-N9-O10 50°	9.64
5	C1-C2-O3-C4 -161°; C2-O3-C4-C5 40°; O3-C4-C5-C6 114°; C5-C6-O7-C8 -180°; O3-C4-N9-O10 36°	13.67